Geometry (calculated, gas phase, Å, at the energy minimum):

19
C6H9BrO3
H 0.2142 -1.0848 -1.6397
O -0.2390 1.0659 2.2484
H -0.3847 1.9668 2.5632
O -2.5022 0.0474 0.2291
C 0.2859 -0.0795 -1.2219
H -0.3676 -2.2236 0.3688
H 1.6505 1.5978 -1.3911
C -2.0632 -0.9907 0.6617
H 1.4055 0.6934 -2.9019
H -0.4390 -1.4177 1.9164
O 0.0861 2.2321 0.3674
H -2.7433 -1.8050 0.9663
C 1.4866 0.6182 -1.8231
Br 3.1321 -0.3902 -1.5082
C 0.3159 -0.1750 0.3018
C 0.0321 1.1713 0.9301
C -0.5987 -1.2679 0.8461
H -0.6048 0.4721 -1.5263
H 1.3336 -0.4310 0.6129

Structure: O=CC[C@@H](CCBr)C(=O)O

30
C12H15NOS
S -0.0597 1.6777 -2.4366
O 1.6041 0.9126 -0.5233
C 0.9207 0.6449 -1.6398
H -1.7026 -3.3431 -0.3627
H 0.7600 -1.7445 0.5272
H -0.9055 -1.1314 0.5242
C 0.2328 2.1333 1.0439
C -0.8620 1.2560 2.9850
C -0.2050 -1.7942 0.0203
H -2.8553 3.3933 1.5827
H -0.9570 -1.2995 -1.9592
H 1.1349 -3.4849 -1.5145
C 1.1252 -0.7877 -2.0342
C -1.9600 2.8031 1.7287
C 0.0931 -3.1733 -1.6019
H -0.3583 -3.6675 -2.4592
C -0.0235 -1.6371 -1.5063
N -1.9581 1.9964 2.7911
H -0.8737 0.6085 3.8522
H -0.2876 -4.0149 0.4675
C -0.6247 -3.2584 -0.2367
C 0.2467 1.2899 2.1517
H 1.1044 0.6646 2.3600
H -0.9691 3.5615 -0.0247
H 1.2989 2.9619 -0.6338
H 1.1662 -0.8537 -3.1199
H 2.3349 2.3378 0.6794
H 2.0668 -1.1430 -1.6124
C -0.9015 2.9052 0.8311
C 1.4148 2.1867 0.1203

Structure: S=C(CC1CCC1)OCc1ccncc1

34
C15H17NO
C 0.0083 0.3367 -0.1595
C 0.1441 -1.2987 1.5945
C 0.9803 -1.8623 -0.6066
H 2.2635 -3.1664 -3.4768
C 0.7309 -2.1966 0.7475
C -1.2166 2.3024 1.5030
C 1.7986 -2.4607 -2.8036
N -0.0448 1.0739 -4.2454
H -0.3841 1.8770 4.0335
C 0.0779 1.2035 3.3104
C 0.4970 1.0917 -2.9918
H 0.3309 0.2785 3.8275
H -0.2415 1.3181 -0.5254
H 1.0107 -3.1810 1.0999
H -1.9247 2.1918 0.6815
C 0.8447 -0.2577 -2.4420
C 0.6141 -0.5722 -1.0686
C 1.5796 -2.7891 -1.4919
H -2.6470 1.0091 3.3896
H -0.3699 1.9536 -4.6049
H 1.0034 1.6593 2.9583
H -1.9984 -0.6157 3.1680
H -2.8822 0.1627 1.8542
H -0.4514 0.2315 -4.6056
C -0.8814 0.9567 2.1401
H -0.3254 2.8008 1.1220
H 1.8626 -3.7622 -1.1125
C -0.2326 -0.0023 1.1504
O 0.7098 2.1343 -2.4006
C -2.1794 0.3360 2.6696
H -0.0355 -1.5842 2.6219
H 1.6106 -0.9296 -4.3107
H -1.6713 2.9507 2.2525
C 1.4191 -1.1898 -3.2786

Structure: CC(C)(C)c1ccc2cccc(C(N)=O)c2c1

45
C15H27NOS
H 1.3625 1.9358 -0.3458
H -3.0563 1.0266 -3.7407
C 1.9334 0.1014 0.6196
C -2.7615 2.1484 -1.8896
C 3.8006 -1.4994 -0.2168
C 1.9581 -2.7869 1.0775
H 3.7214 -1.8069 1.9019
H 2.3895 2.1621 1.0627
C -0.4754 -0.4893 0.9537
H -0.2797 -0.8528 1.9692
H -3.7876 2.4901 -2.0183
H -5.2067 1.0558 -1.0300
C -0.8563 0.9808 1.0390
O -1.2203 1.4760 -0.2583
S -2.8864 -0.5196 -1.8662
C 0.3136 1.8180 1.5268
C 0.7594 -0.7238 0.0814
N -3.2850 0.3211 -0.4088
H -1.4087 0.9347 -3.0809
H -3.0438 2.2557 0.2848
H 4.8874 -1.4440 -0.3013
C 3.2395 -0.0704 -0.1529
H 4.0736 -3.2459 0.9863
C -2.4650 0.9826 -2.8303
H 1.5466 -2.5122 2.0514
H 0.5193 -0.3534 -0.9212
H 1.9062 -3.8756 1.0314
H -2.0909 2.9870 -2.0641
H 1.4881 -2.4579 -0.9951
H 3.4604 -2.0005 -1.1228
C -2.5906 1.6075 -0.4748
H 3.9808 0.5743 0.3279
H 0.1007 -2.7620 0.0058
C 1.0539 -2.2287 -0.0220
H -1.3212 -1.0504 0.5587
H 3.1083 0.3218 -1.1659
H 0.0316 2.8719 1.5214
H -5.1905 -0.4957 -0.1845
C 3.4454 -2.3541 0.9976
C -4.7282 0.4860 -0.2265
C 1.5516 1.5808 0.6710
H -4.9011 0.9915 0.7240
H -1.7138 1.1018 1.7078
H 2.1106 -0.2204 1.6543
H 0.5265 1.5381 2.5626

Structure: CN1SCC[C@@H]1O[C@@H]1CC[C@@H]2CCCCC[C@H]2C1

27
C10H13NO3
C -0.9851 0.5457 -1.3581
H -1.2213 1.0526 -2.2940
H 0.9434 0.3850 -3.2936
O 0.3375 1.0764 1.9020
H -1.4218 -0.4526 -1.3878
C -2.8088 -1.5509 2.7616
C 0.8706 -0.3814 0.0803
H 0.7807 2.4811 -1.9298
C 1.1435 -0.2080 -2.4006
H 0.7276 2.3994 -0.1645
H 0.6348 -1.4184 -0.1564
H 0.7098 -1.1981 -2.5435
H 2.2214 -0.3232 -2.2992
H -1.4602 1.1061 -0.5509
C 0.0733 0.0658 1.2810
H 2.1804 1.8984 -1.0369
H 2.6408 0.5419 1.0660
C -1.9632 -0.4984 2.7952
C 2.3472 -0.2896 0.4061
C 0.5316 0.4824 -1.1841
O 3.1636 -1.0627 -0.0316
O -2.4776 -2.3924 1.7630
N -1.3757 -1.8896 1.1052
H -3.6596 -1.8424 3.3506
C 1.0899 1.8990 -1.0611
C -1.0750 -0.7687 1.7194
H -1.9477 0.3425 3.4620

Structure: CC(C)(C)[C@@H](C=O)C(=O)c1ccon1